**Proton affinities of CS(=O)(=O)COC(=O)C(O)C1CC1 (calculated, isolated molecules, 298.15 K, ±2 kJ/mol)**

ion formed,atom,proton affinity (kJ/mol)
CS(=O)(=[OH+])COC(=O)C(O)C1CC1,O,835
CS(=O)(=O)COC(=O)C([OH2+])C1CC1,O,835
CS(=O)(=O)COC(=[OH+])C(O)C1CC1,O,833
CS(=O)(=O)C[OH+]C(=O)C(O)C1CC1,O,762